Calculated bond dissociation enthalpy by substituent (isolated molecules, 298.15 K, ±0.02 eV):

substituent: molecule; product; bond dissociation enthalpy (eV)
nitro: O=[N+]([O-])c1nc(Cl)co1; O=[N+]([O-])c1nc(Cl)[c]o1 + [H]; 5.370
tert-butyl: CC(C)(C)c1nc(Cl)co1; CC(C)(C)c1nc(Cl)[c]o1 + [H]; 5.319
methoxy: COc1nc(Cl)co1; COc1nc(Cl)[c]o1 + [H]; 5.363
fluoro: Fc1nc(Cl)co1; Fc1nc(Cl)[c]o1 + [H]; 5.380
chloro: Clc1coc(Cl)n1; Clc1[c]oc(Cl)n1 + [H]; 5.356
vinyl: C=Cc1nc(Cl)co1; C=Cc1nc(Cl)[c]o1 + [H]; 5.331
mercapto: Sc1nc(Cl)co1; Sc1nc(Cl)[c]o1 + [H]; 5.359
aminomethyl: NCc1nc(Cl)co1; NCc1nc(Cl)[c]o1 + [H]; 5.323